## Reaction enthalpies from bond strengths (computed, gas phase, 298.15 K, bond dissociation enthalpies in kJ/mol, from a machine-learned potential, ±2 kJ/mol)

C#CCC(=O)N(C)CC1CC1 + water, O → CN(CC1CC1)C(=O)CO + acetylene, C#C; broken C-C in C#CCC(=O)N(C)CC1CC1 504.7, O-H in water, O 496.4; formed C-O in CN(CC1CC1)C(=O)CO 392.0, C-H in acetylene, C#C 557.2; ΔH 1001.1 - 949.2 = 51.9 kJ/mol

COC(=O)CC(O)=CCC#N + ammonia, N → COC(N)=O + CC(O)=CCC#N; broken C-C in COC(=O)CC(O)=CCC#N 346.9, N-H in ammonia, N 448.6; formed C-N in COC(N)=O 435.9, C-H in CC(O)=CCC#N 373.4; ΔH 795.5 - 809.3 = -13.8 kJ/mol

FCOCF + water, O → 2 OCF; broken C-O in FCOCF 381.1, O-H in water, O 496.4; formed C-O in OCF 431.5, O-H in OCF 435.8; ΔH 877.5 - 867.3 = 10.2 kJ/mol